Reaction energies (computed, isolated molecules, 298.15 K, machine-learned potential, ±2 kJ/mol):

reaction: ΔH (kJ/mol)
O=CCN=CCCl + hydrogen, [H][H] ⇌ OCCN=CCCl: -84.6
OCCNCCCl ⇌ OCCN=CCCl + hydrogen, [H][H]: 95.5
CCN=CCCl + methanol, CO ⇌ OCCN=CCCl + methane, C: -27.7
OCC=NCCO + hydrogen chloride, Cl ⇌ OCCN=CCCl + water, O: -11.7
C=CN=CCCl + water, O ⇌ OCCN=CCCl: -27.8
OC(Cl)CN=CCCl + hydrogen chloride, Cl ⇌ OCCN=CCCl + chlorine, ClCl: 144.3
OCC(Cl)N=CCCl + hydrogen chloride, Cl ⇌ OCCN=CCCl + chlorine, ClCl: 124.9
C=NCCO + chloroethane, CCCl ⇌ OCCN=CCCl + methane, C: -24.2
CC#CC(N)(Cl)C(=O)O + hydrogen chloride, Cl ⇌ CC#CC(N)C(=O)O + chlorine, ClCl: 123.2
CC#CC(N)C(=O)OC + water, O ⇌ CC#CC(N)C(=O)O + methanol, CO: 21.8
CC=CC(N)C(=O)O ⇌ CC#CC(N)C(=O)O + hydrogen, [H][H]: 174.6
CC#CC + glycine, NCC(=O)O ⇌ CC#CC(N)C(=O)O + methane, C: 0.2
CC#CC(C)N + formic acid, O=CO ⇌ CC#CC(N)C(=O)O + methane, C: -24.1
CC#CC(N)C(=O)NC + water, O ⇌ CC#CC(N)C(=O)O + methylamine, CN: 39.1
NC(C#CCCl)C(=O)O + hydrogen chloride, Cl ⇌ CC#CC(N)C(=O)O + chlorine, ClCl: 99.7
CC#CCN + carbon dioxide, O=C=O ⇌ CC#CC(N)C(=O)O: 33.3
CNC1CC(Cl)OC1S + hydrogen chloride, Cl ⇌ CNC1CCOC1S + chlorine, ClCl: 137.5
SC1OCCC1NCCl + hydrogen chloride, Cl ⇌ CNC1CCOC1S + chlorine, ClCl: 141.4
NN1C(=O)CC(O)CC1Cl + hydrogen chloride, Cl ⇌ NN1CCC(O)CC1=O + chlorine, ClCl: 135.2
NN1CCC(=O)CC1=O + hydrogen, [H][H] ⇌ NN1CCC(O)CC1=O: -68.6
NN1CC=CCC1=O + water, O ⇌ NN1CCC(O)CC1=O: -41.5
NN1CCC=CC1=O + water, O ⇌ NN1CCC(O)CC1=O: -37.2
NN1CCC(O)C(Cl)C1=O + hydrogen chloride, Cl ⇌ NN1CCC(O)CC1=O + chlorine, ClCl: 114.7